## Bond strengths, calculated (gas phase, 298.15 K, ±2 kJ/mol)

### CCc1cncc(C(N)=O)c1

bond: radicals formed | bond dissociation enthalpy (kJ/mol)
- C-C: [CH3] + [CH2]c1cncc(C(N)=O)c1 | 327.6
- C-C: [CH2]C + NC(=O)c1c[c]cnc1 | 432.9
- C-C: CCc1c[c]cnc1 + N[C]=O | 421.3
- C-N: CCc1cncc([C]=O)c1 + [NH2] | 413.1
- C-H: [CH2]Cc1cncc(C(N)=O)c1 + [H] | 426.4
- C-H: C[CH]c1cncc(C(N)=O)c1 + [H] | 368.8
- C-H: CCc1[c]ncc(C(N)=O)c1 + [H] | 448.7
- C-H: CCc1cn[c]c(C(N)=O)c1 + [H] | 438.4
- N-H: CCc1cncc(C([NH])=O)c1 + [H] | 464.7
- C-H: CCc1[c]c(C(N)=O)cnc1 + [H] | 463.8

### CCc1cncc(C)c1

- C-C: [CH3] + [CH2]c1cncc(C)c1 | 325.3
- C-C: [CH2]C + Cc1c[c]cnc1 | 429.0
- C-C: CCc1c[c]cnc1 + [CH3] | 433.5
- C-H: [CH2]Cc1cncc(C)c1 + [H] | 425.3
- C-H: C[CH]c1cncc(C)c1 + [H] | 365.9
- C-H: CCc1[c]ncc(C)c1 + [H] | 447.1
- C-H: CCc1cn[c]c(C)c1 + [H] | 447.5
- C-H: [CH2]c1cncc(CC)c1 + [H] | 375.9
- C-H: CCc1[c]c(C)cnc1 + [H] | 466.7

### CCc1cncc(C2CC2)c1

- C-C: [CH3] + [CH2]c1cncc(C2CC2)c1 | 325.7
- C-C: [CH2]C + [c]1cncc(C2CC2)c1 | 429.4
- C-C: CCc1c[c]cnc1 + [CH]1CC1 | 472.8
- C-H: [CH2]Cc1cncc(C2CC2)c1 + [H] | 425.1
- C-H: C[CH]c1cncc(C2CC2)c1 + [H] | 365.8
- C-H: CCc1[c]ncc(C2CC2)c1 + [H] | 448.6
- C-H: CCc1cn[c]c(C2CC2)c1 + [H] | 444.7
- C-H: CCc1cncc([C]2CC2)c1 + [H] | 410.1
- C-H: CCc1cncc(C2[CH]C2)c1 + [H] | 453.3
- C-H: CCc1[c]c(C2CC2)cnc1 + [H] | 465.4

### CCc1cncc(C=O)c1

- C-C: [CH3] + [CH2]c1cncc(C=O)c1 | 328.1
- C-C: [CH2]C + O=Cc1c[c]cnc1 | 433.2
- C-C: CCc1c[c]cnc1 + [CH]=O | 413.1
- C-H: [CH2]Cc1cncc(C=O)c1 + [H] | 426.6
- C-H: C[CH]c1cncc(C=O)c1 + [H] | 369.1
- C-H: CCc1[c]ncc(C=O)c1 + [H] | 448.0
- C-H: CCc1cn[c]c(C=O)c1 + [H] | 449.9
- C-H: CCc1cncc([C]=O)c1 + [H] | 381.5
- C-H: CCc1[c]c(C=O)cnc1 + [H] | 473.6